**Reaction enthalpies from bond strengths, computed (isolated molecules, 298.15 K, bond dissociation enthalpies in kJ/mol, from a machine-learned potential, ±2 kJ/mol)**

CC(=O)OC(C)(C)CC(N)=O + Br (hydrogen bromide) -> CBr (bromomethane) + CC(=O)OC(C)CC(N)=O
Broken: C-C in CC(=O)OC(C)(C)CC(N)=O 366.8, Br-H in Br (hydrogen bromide) 364.7
Formed: C-Br in CBr (bromomethane) 293.5, C-H in CC(=O)OC(C)CC(N)=O 407.2
ΔH = 731.5 - 700.7 = 30.8 kJ/mol